# Tautomeric equilibria, computed (isolated molecules, 298.15 K, machine-learned potential, ±0.6 kcal/mol)

| tautomer A | tautomer B | ΔH (A to B) (kcal/mol) | ΔG (A to B) (kcal/mol) |
| --- | --- | --- | --- |
| CSc1cc(C(C)=O)cc(C(C)=O)c1 | C=C(O)c1cc(SC)cc(C(C)=O)c1 | 12.4 | 12.8 |
| CSc1cc(C(C)=O)cc(C(C)=O)c1 | C=C(O)c1cc(SC)cc(C(=C)O)c1 | 25.0 | 25.8 |